# Dissociation curves (calculated, isolated molecules, molecules kept rigid in the shapes that they have in contact, zero with the same shapes far apart, machine-learned potential, ±0.4 kJ/mol)

## CSC and CNC(C)=O, S···C

{"distance_angstrom": 3.15, "energy_kj_per_mol": -13.1}
{"distance_angstrom": 3.35, "energy_kj_per_mol": -22.2}
{"distance_angstrom": 3.55, "energy_kj_per_mol": -24.3}
{"distance_angstrom": 3.75, "energy_kj_per_mol": -23.0}
{"distance_angstrom": 3.95, "energy_kj_per_mol": -20.4}
{"distance_angstrom": 4.25, "energy_kj_per_mol": -16.0}
{"distance_angstrom": 4.55, "energy_kj_per_mol": -12.2}
{"distance_angstrom": 5.05, "energy_kj_per_mol": -7.6}
{"distance_angstrom": 5.55, "energy_kj_per_mol": -4.9}
{"distance_angstrom": 6.55, "energy_kj_per_mol": -2.3}
{"distance_angstrom": 7.55, "energy_kj_per_mol": -1.3}
{"distance_angstrom": 9.55, "energy_kj_per_mol": -0.5}

## C/N=C/O and N#Cc1ccccc1, C···N

{"distance_angstrom": 2.91, "energy_kj_per_mol": -13.2}
{"distance_angstrom": 3.11, "energy_kj_per_mol": -18.5}
{"distance_angstrom": 3.31, "energy_kj_per_mol": -19.8}
{"distance_angstrom": 3.51, "energy_kj_per_mol": -19.1}
{"distance_angstrom": 3.71, "energy_kj_per_mol": -17.3}
{"distance_angstrom": 4.01, "energy_kj_per_mol": -14.2}
{"distance_angstrom": 4.31, "energy_kj_per_mol": -11.2}
{"distance_angstrom": 4.81, "energy_kj_per_mol": -7.3}
{"distance_angstrom": 5.31, "energy_kj_per_mol": -4.8}
{"distance_angstrom": 6.31, "energy_kj_per_mol": -2.1}
{"distance_angstrom": 7.31, "energy_kj_per_mol": -1.1}
{"distance_angstrom": 9.31, "energy_kj_per_mol": -0.4}

## O=COCS and C1CCOC1, S···O

{"distance_angstrom": 2.95, "energy_kj_per_mol": -9.1}
{"distance_angstrom": 3.15, "energy_kj_per_mol": -20.1}
{"distance_angstrom": 3.35, "energy_kj_per_mol": -22.6}
{"distance_angstrom": 3.55, "energy_kj_per_mol": -21.3}
{"distance_angstrom": 3.75, "energy_kj_per_mol": -18.5}
{"distance_angstrom": 4.05, "energy_kj_per_mol": -14.0}
{"distance_angstrom": 4.35, "energy_kj_per_mol": -10.2}
{"distance_angstrom": 4.85, "energy_kj_per_mol": -6.0}
{"distance_angstrom": 5.35, "energy_kj_per_mol": -3.7}
{"distance_angstrom": 6.35, "energy_kj_per_mol": -1.6}
{"distance_angstrom": 7.35, "energy_kj_per_mol": -0.8}
{"distance_angstrom": 9.35, "energy_kj_per_mol": -0.3}

## C/C(N)=C/Cl and CC#N, Cl···C

{"distance_angstrom": 3.37, "energy_kj_per_mol": -14.0}
{"distance_angstrom": 3.57, "energy_kj_per_mol": -23.1}
{"distance_angstrom": 3.77, "energy_kj_per_mol": -25.2}
{"distance_angstrom": 3.97, "energy_kj_per_mol": -24.0}
{"distance_angstrom": 4.17, "energy_kj_per_mol": -21.5}
{"distance_angstrom": 4.47, "energy_kj_per_mol": -17.3}
{"distance_angstrom": 4.77, "energy_kj_per_mol": -13.6}
{"distance_angstrom": 5.27, "energy_kj_per_mol": -9.1}
{"distance_angstrom": 5.77, "energy_kj_per_mol": -6.1}
{"distance_angstrom": 6.77, "energy_kj_per_mol": -3.0}
{"distance_angstrom": 7.77, "energy_kj_per_mol": -1.7}
{"distance_angstrom": 9.77, "energy_kj_per_mol": -0.7}